## Calculated conformers (isolated molecules, atoms numbered as in the SMILES, hydrogens last, from a machine-learned potential, ±0.4 kJ/mol)

### C[Si](C)(C)/C=C/C=C\C=C\Br

conformer: shape, relative energy (kJ/mol)
1: C1-Si2-C5-C6 179°; C5-C6-C7-C8 -180°; C7-C8-C9-C10 -180°, 0.0
2: C1-Si2-C5-C6 177°; C5-C6-C7-C8 -172°; C7-C8-C9-C10 42°, 11.9
3: C1-Si2-C5-C6 115°; C5-C6-C7-C8 43°; C7-C8-C9-C10 48°, 26.6

### C[Si](C)(C)/C=C/C=C/C=C/C#N

1: C1-Si2-C5-C6 180°; C5-C6-C7-C8 180°; C7-C8-C9-C10 180°, 0.0
2: C1-Si2-C5-C6 121°; C5-C6-C7-C8 -25°; C7-C8-C9-C10 180°, 8.0
3: C1-Si2-C5-C6 121°; C5-C6-C7-C8 -180°; C7-C8-C9-C10 24°, 8.8
4: C1-Si2-C5-C6 120°; C5-C6-C7-C8 27°; C7-C8-C9-C10 27°, 21.6

### C[Si](C)(C)/C=C/C=C\C=C\C#N

1: C1-Si2-C5-C6 0°; C5-C6-C7-C8 -179°; C7-C8-C9-C10 -180°, 0.0
2: C1-Si2-C5-C6 180°; C5-C6-C7-C8 -180°; C7-C8-C9-C10 -180°, 4.9
3: C1-Si2-C5-C6 121°; C5-C6-C7-C8 42°; C7-C8-C9-C10 -174°, 12.2
4: C1-Si2-C5-C6 121°; C5-C6-C7-C8 173°; C7-C8-C9-C10 -38°, 14.3

### C[Si](C)(C)/C=C/C=C\C=C/C(F)F

1: C1-Si2-C5-C6 -119°; C5-C6-C7-C8 -180°; C7-C8-C9-C10 -179°; C9-C10-C11-F12 126°, 0.0
2: C1-Si2-C5-C6 9°; C5-C6-C7-C8 -172°; C7-C8-C9-C10 53°; C9-C10-C11-F12 124°, 4.4
3: C1-Si2-C5-C6 119°; C5-C6-C7-C8 41°; C7-C8-C9-C10 -170°; C9-C10-C11-F12 123°, 11.9

### C[Si](C)(C)/C=C/C=C/C=C/C1CCC1

1: C1-Si2-C5-C6 119°; C5-C6-C7-C8 -180°; C7-C8-C9-C10 -180°; C9-C10-C11-C12 -128°, 0.0
2: C1-Si2-C5-C6 0°; C5-C6-C7-C8 180°; C7-C8-C9-C10 180°; C9-C10-C11-C12 131°, 4.4
3: C1-Si2-C5-C6 5°; C5-C6-C7-C8 -179°; C7-C8-C9-C10 -179°; C9-C10-C11-C12 -6°, 6.6

### C[Si](C)(C)/C=C/C=C/C=C\C1CCC1

1: C1-Si2-C5-C6 -3°; C5-C6-C7-C8 179°; C7-C8-C9-C10 178°; C9-C10-C11-C12 131°, 0.0
2: C1-Si2-C5-C6 125°; C5-C6-C7-C8 -178°; C7-C8-C9-C10 -178°; C9-C10-C11-C12 -134°, 4.8
3: C1-Si2-C5-C6 -121°; C5-C6-C7-C8 180°; C7-C8-C9-C10 180°; C9-C10-C11-C12 54°, 10.9
4: C1-Si2-C5-C6 -2°; C5-C6-C7-C8 179°; C7-C8-C9-C10 179°; C9-C10-C11-C12 55°, 10.9